Bond dissociation enthalpies (calculated, isolated molecules, 298.15 K, ±0.03 eV):

**C#Cc1cccc(C(=O)CN)c1**

| bond | radicals formed | bond dissociation enthalpy (eV) |
| --- | --- | --- |
| C-C | [C]#C + NCC(=O)c1c[c]ccc1 | 6.047 |
| C-C | C#Cc1c[c]ccc1 + NC[C]=O | 4.225 |
| C-C | C#Cc1cccc([C]=O)c1 + [CH2]N | 3.373 |
| C-N | C#Cc1cccc(C([CH2])=O)c1 + [NH2] | 3.498 |
| C-H | [C]#Cc1cccc(C(=O)CN)c1 + [H] | 5.697 |
| C-H | C#Cc1[c]ccc(C(=O)CN)c1 + [H] | 4.949 |
| C-H | C#Cc1c[c]cc(C(=O)CN)c1 + [H] | 4.898 |
| C-H | C#Cc1cc[c]c(C(=O)CN)c1 + [H] | 4.863 |
| C-H | C#Cc1cccc(C(=O)[CH]N)c1 + [H] | 3.266 |
| N-H | C#Cc1cccc(C(=O)C[NH])c1 + [H] | 4.351 |
| C-H | C#Cc1[c]c(C(=O)CN)ccc1 + [H] | 4.893 |

**C#Cc1cccc(C(=O)CNC(C)=O)c1**

| bond | radicals formed | bond dissociation enthalpy (eV) |
| --- | --- | --- |
| C-C | [C]#C + CC(=O)NCC(=O)c1c[c]ccc1 | 6.045 |
| C-C | C#Cc1c[c]ccc1 + CC(=O)NC[C]=O | 4.367 |
| C-C | C#Cc1cccc([C]=O)c1 + [CH2]NC(C)=O | 3.452 |
| C-N | C#Cc1cccc(C([CH2])=O)c1 + CC([NH])=O | 3.969 |
| C-N | C#Cc1cccc(C(=O)C[NH])c1 + C[C]=O | 4.235 |
| C-C | C#Cc1cccc(C(=O)CN[C]=O)c1 + [CH3] | 3.869 |
| C-H | [C]#Cc1cccc(C(=O)CNC(C)=O)c1 + [H] | 5.715 |
| C-H | C#Cc1[c]ccc(C(=O)CNC(C)=O)c1 + [H] | 4.952 |
| C-H | C#Cc1c[c]cc(C(=O)CNC(C)=O)c1 + [H] | 4.906 |
| C-H | C#Cc1cc[c]c(C(=O)CNC(C)=O)c1 + [H] | 4.884 |
| C-H | C#Cc1cccc(C(=O)[CH]NC(C)=O)c1 + [H] | 3.503 |
| N-H | C#Cc1cccc(C(=O)C[N]C(C)=O)c1 + [H] | 4.743 |
| C-H | C#Cc1cccc(C(=O)CNC([CH2])=O)c1 + [H] | 4.271 |
| C-H | C#Cc1[c]c(C(=O)CNC(C)=O)ccc1 + [H] | 4.922 |

**C#Cc1cccc(C(=O)CO)c1**

| bond | radicals formed | bond dissociation enthalpy (eV) |
| --- | --- | --- |
| C-C | [C]#C + O=C(CO)c1c[c]ccc1 | 6.050 |
| C-C | C#Cc1c[c]ccc1 + O=[C]CO | 4.364 |
| C-C | C#Cc1cccc([C]=O)c1 + [CH2]O | 3.604 |
| C-O | C#Cc1cccc(C([CH2])=O)c1 + [OH] | 3.913 |
| C-H | [C]#Cc1cccc(C(=O)CO)c1 + [H] | 5.712 |
| C-H | C#Cc1[c]ccc(C(=O)CO)c1 + [H] | 4.953 |
| C-H | C#Cc1c[c]cc(C(=O)CO)c1 + [H] | 4.908 |
| C-H | C#Cc1cc[c]c(C(=O)CO)c1 + [H] | 4.883 |
| C-H | C#Cc1cccc(C(=O)[CH]O)c1 + [H] | 3.487 |
| O-H | C#Cc1cccc(C(=O)C[O])c1 + [H] | 4.748 |
| C-H | C#Cc1[c]c(C(=O)CO)ccc1 + [H] | 4.915 |

**C#Cc1cccc(C(=O)COC(C)=O)c1**

| bond | radicals formed | bond dissociation enthalpy (eV) |
| --- | --- | --- |
| C-C | [C]#C + CC(=O)OCC(=O)c1c[c]ccc1 | 6.051 |
| C-C | C#Cc1c[c]ccc1 + CC(=O)OC[C]=O | 4.266 |
| C-C | C#Cc1cccc([C]=O)c1 + [CH2]OC(C)=O | 3.562 |
| C-O | C#Cc1cccc(C([CH2])=O)c1 + CC([O])=O | 3.525 |
| C-O | C#Cc1cccc(C(=O)C[O])c1 + C[C]=O | 4.361 |
| C-C | C#Cc1cccc(C(=O)CO[C]=O)c1 + [CH3] | 4.165 |
| C-H | [C]#Cc1cccc(C(=O)COC(C)=O)c1 + [H] | 5.700 |
| C-H | C#Cc1[c]ccc(C(=O)COC(C)=O)c1 + [H] | 4.952 |
| C-H | C#Cc1c[c]cc(C(=O)COC(C)=O)c1 + [H] | 4.904 |
| C-H | C#Cc1cc[c]c(C(=O)COC(C)=O)c1 + [H] | 4.863 |
| C-H | C#Cc1cccc(C(=O)[CH]OC(C)=O)c1 + [H] | 3.918 |
| C-H | C#Cc1cccc(C(=O)COC([CH2])=O)c1 + [H] | 4.285 |
| C-H | C#Cc1[c]c(C(=O)COC(C)=O)ccc1 + [H] | 4.892 |

**C#Cc1cccc(C(=O)CS(C)(=O)=O)c1**

| bond | radicals formed | bond dissociation enthalpy (eV) |
| --- | --- | --- |
| C-C | [C]#C + CS(=O)(=O)CC(=O)c1c[c]ccc1 | 6.047 |
| C-C | C#Cc1c[c]ccc1 + CS(=O)(=O)C[C]=O | 4.361 |
| C-C | C#Cc1cccc([C]=O)c1 + [CH2]S(C)(=O)=O | 3.717 |
| C-S | C#Cc1cccc(C([CH2])=O)c1 + C[S](=O)=O | 2.804 |
| C-S | C#Cc1cccc(C(=O)C[S](=O)=O)c1 + [CH3] | 3.220 |
| C-H | [C]#Cc1cccc(C(=O)CS(C)(=O)=O)c1 + [H] | 5.716 |
| C-H | C#Cc1[c]ccc(C(=O)CS(C)(=O)=O)c1 + [H] | 4.954 |
| C-H | C#Cc1c[c]cc(C(=O)CS(C)(=O)=O)c1 + [H] | 4.914 |
| C-H | C#Cc1cc[c]c(C(=O)CS(C)(=O)=O)c1 + [H] | 4.880 |
| C-H | C#Cc1cccc(C(=O)[CH]S(C)(=O)=O)c1 + [H] | 4.276 |
| C-H | C#Cc1cccc(C(=O)CS([CH2])(=O)=O)c1 + [H] | 4.538 |
| C-H | C#Cc1[c]c(C(=O)CS(C)(=O)=O)ccc1 + [H] | 4.918 |

**C#Cc1cccc(C(=O)CSC)c1**

| bond | radicals formed | bond dissociation enthalpy (eV) |
| --- | --- | --- |
| C-C | [C]#C + CSCC(=O)c1c[c]ccc1 | 6.048 |
| C-C | C#Cc1c[c]ccc1 + CSC[C]=O | 4.263 |
| C-C | C#Cc1cccc([C]=O)c1 + [CH2]SC | 3.333 |
| C-S | C#Cc1cccc(C([CH2])=O)c1 + C[S] | 2.925 |
| C-S | C#Cc1cccc(C(=O)C[S])c1 + [CH3] | 3.266 |
| C-H | [C]#Cc1cccc(C(=O)CSC)c1 + [H] | 5.689 |
| C-H | C#Cc1[c]ccc(C(=O)CSC)c1 + [H] | 4.948 |
| C-H | C#Cc1c[c]cc(C(=O)CSC)c1 + [H] | 4.898 |
| C-H | C#Cc1cc[c]c(C(=O)CSC)c1 + [H] | 4.857 |
| C-H | C#Cc1cccc(C(=O)[CH]SC)c1 + [H] | 3.640 |
| C-H | C#Cc1cccc(C(=O)CS[CH2])c1 + [H] | 4.100 |
| C-H | C#Cc1[c]c(C(=O)CSC)ccc1 + [H] | 4.889 |

**C#Cc1cccc(C(=O)C[N+](=O)[O-])c1**

| bond | radicals formed | bond dissociation enthalpy (eV) |
| --- | --- | --- |
| C-C | [C]#C + O=C(C[N+](=O)[O-])c1c[c]ccc1 | 6.059 |
| C-C | C#Cc1c[c]ccc1 + O=[C]C[N+](=O)[O-] | 4.296 |
| C-C | C#Cc1cccc([C]=O)c1 + [CH2][N+](=O)[O-] | 3.470 |
| C-H | [C]#Cc1cccc(C(=O)C[N+](=O)[O-])c1 + [H] | 5.729 |
| C-H | C#Cc1[c]ccc(C(=O)C[N+](=O)[O-])c1 + [H] | 4.961 |
| C-H | C#Cc1c[c]cc(C(=O)C[N+](=O)[O-])c1 + [H] | 4.916 |
| C-H | C#Cc1cc[c]c(C(=O)C[N+](=O)[O-])c1 + [H] | 4.872 |
| C-H | C#Cc1cccc(C(=O)[CH][N+](=O)[O-])c1 + [H] | 4.246 |
| C-H | C#Cc1[c]c(C(=O)C[N+](=O)[O-])ccc1 + [H] | 4.899 |
| C-N | C#Cc1cccc(C([CH2])=O)c1 + O=[N+][O-] | 2.204 |

**C=CCC(=O)c1cccc(C(=O)O)c1**

| bond | radicals formed | bond dissociation enthalpy (eV) |
| --- | --- | --- |
| C-C | [CH]=C + [CH2]C(=O)c1cccc(C(=O)O)c1 | 4.093 |
| C-C | [CH2]C=C + O=[C]c1cccc(C(=O)O)c1 | 3.018 |
| C-C | C=CC[C]=O + O=C(O)c1c[c]ccc1 | 4.243 |
| C-C | C=CCC(=O)c1c[c]ccc1 + O=[C]O | 4.625 |
| C-O | C=CCC(=O)c1cccc([C]=O)c1 + [OH] | 4.767 |
| C-H | [CH]=CCC(=O)c1cccc(C(=O)O)c1 + [H] | 4.814 |
| C-H | C=[C]CC(=O)c1cccc(C(=O)O)c1 + [H] | 4.686 |
| C-H | C=C[CH]C(=O)c1cccc(C(=O)O)c1 + [H] | 3.484 |
| C-H | C=CCC(=O)c1[c]ccc(C(=O)O)c1 + [H] | 4.867 |
| C-H | C=CCC(=O)c1c[c]cc(C(=O)O)c1 + [H] | 4.903 |
| C-H | C=CCC(=O)c1cc[c]c(C(=O)O)c1 + [H] | 4.944 |
| O-H | C=CCC(=O)c1cccc(C([O])=O)c1 + [H] | 4.767 |
| C-H | C=CCC(=O)c1[c]c(C(=O)O)ccc1 + [H] | 4.879 |